Calculated positions (Å), relaxed molecules. Atoms in the order of the SMILES, hydrogens last

Positions:
O1 1.226 2.528 -0.776
N2 -0.091 2.379 -1.224
C3 -0.581 1.246 -0.875
C4 0.080 0.205 -0.108
C5 -0.537 -0.948 0.176
C6 0.106 -2.042 0.947
Cl7 -0.812 -2.366 2.454
H8 1.450 3.403 -1.099
H9 -1.601 1.090 -1.205
H10 1.090 0.389 0.227
H11 -1.556 -1.119 -0.154
H12 0.111 -2.979 0.396
H13 1.119 -1.785 1.239

Bonds of each atom but hydrogen, with their lengths:
O1: N2 1.399, H8 0.959
N2: O1 1.399, C3 1.283
C3: N2 1.283, C4 1.452, H9 1.083
C4: C3 1.452, C5 1.338, H10 1.080
C5: C4 1.338, C6 1.485, H11 1.085
C6: C5 1.485, Cl7 1.794, H12 1.087, H13 1.085
Cl7: C6 1.794

Double bonds: N2=C3, C4=C5

N2=C3 Z: O1 and C4 on the same side
C4=C5 E: C3 and C6 on opposite sides

SMILES: O/N=C\C=C\CCl

Positions:
N1 -1.645 3.026 -0.970
C2 -0.628 2.506 -0.789
C3 0.651 1.842 -0.519
C4 0.800 1.579 1.005
C5 -0.204 0.597 1.538
C6 0.097 -0.764 1.595
C7 -0.840 -1.689 2.039
C8 -2.085 -1.230 2.424
F9 -2.999 -2.116 2.855
C10 -2.423 0.110 2.385
C11 -1.472 1.021 1.940
C12 0.811 0.572 -1.323
C13 -0.280 -0.221 -1.669
C14 -0.095 -1.431 -2.326
C15 1.192 -1.845 -2.638
Cl16 1.430 -3.354 -3.451
C17 2.295 -1.067 -2.309
C18 2.094 0.141 -1.652
H19 1.436 2.542 -0.811
H20 0.714 2.533 1.527
H21 1.811 1.202 1.164
H22 1.074 -1.109 1.281
H23 -0.617 -2.745 2.086
H24 -3.407 0.426 2.698
H25 -1.724 2.071 1.897
H26 -1.283 0.102 -1.422
H27 -0.939 -2.050 -2.594
H28 3.288 -1.399 -2.569
H29 2.950 0.752 -1.394

Bonds of each atom but hydrogen, with their lengths:
N1: C2 1.156
C2: N1 1.156, C3 1.466
C3: C2 1.466, C4 1.554, C12 1.512, H19 1.092
C4: C3 1.554, C5 1.502, H20 1.091, H21 1.091
C5: C4 1.502, C6 1.395, C11 1.396
C6: C5 1.395, C7 1.390, H22 1.083
C7: C6 1.390, C8 1.382, H23 1.080
C8: C7 1.382, F9 1.344, C10 1.383
F9: C8 1.344
C10: C8 1.383, C11 1.390, H24 1.080
C11: C5 1.396, C10 1.390, H25 1.081
C12: C3 1.512, C13 1.392, C18 1.393
C13: C12 1.392, C14 1.389, H26 1.082
C14: C13 1.389, C15 1.387, H27 1.080
C15: C14 1.387, Cl16 1.731, C17 1.389
Cl16: C15 1.731
C17: C15 1.389, C18 1.390, H28 1.079
C18: C12 1.393, C17 1.390, H29 1.083

Triple bond: N1#C2
Aromatic bonds: C5:C6, C5:C11, C6:C7, C7:C8, C8:C10, C10:C11, C12:C13, C12:C18, C13:C14, C14:C15, C15:C17, C17:C18

C3 [C@@H]: H19, C4, C12 clockwise seen from C2

SMILES: N#C[C@@H](Cc1ccc(F)cc1)c1ccc(Cl)cc1

Positions:
O1 2.481 1.078 -0.004
C2 1.320 0.746 0.094
C3 0.749 0.215 1.394
C4 0.384 -1.245 1.287
O5 0.731 -1.983 0.408
C6 -0.498 -1.777 2.437
F7 -1.707 -1.206 2.373
F8 -0.647 -3.085 2.384
F9 0.040 -1.453 3.617
C10 0.398 0.846 -1.032
C11 0.572 1.240 -2.325
C12 -0.698 1.107 -2.953
C13 -1.546 0.643 -1.997
O14 -0.901 0.479 -0.820
H15 -0.137 0.779 1.691
H16 1.503 0.327 2.174
H17 1.499 1.577 -2.754
H18 -0.952 1.325 -3.975
H19 -2.591 0.391 -2.000

Bonds of each atom but hydrogen, with their lengths:
O1: C2 1.212
C2: O1 1.212, C3 1.516, C10 1.459
C3: C2 1.516, C4 1.509, H15 1.091, H16 1.091
C4: C3 1.509, O5 1.199, C6 1.544
O5: C4 1.199
C6: C4 1.544, F7 1.339, F8 1.318, F9 1.337
F7: C6 1.339
F8: C6 1.318
F9: C6 1.337
C10: C2 1.459, C11 1.363, O14 1.366
C11: C10 1.363, C12 1.423, H17 1.076
C12: C11 1.423, C13 1.360, H18 1.075
C13: C12 1.360, O14 1.352, H19 1.075
O14: C10 1.366, C13 1.352

Double bonds: O1=C2, C4=O5
Aromatic bonds: C10:C11, C10:O14, C11:C12, C12:C13, C13:O14

SMILES: O=C(CC(=O)C(F)(F)F)c1ccco1

Positions:
C1 -5.205 1.682 3.262
O2 -4.066 0.891 3.533
C3 -3.136 0.798 2.547
C4 -3.242 1.402 1.300
C5 -2.217 1.232 0.371
C6 -1.081 0.477 0.651
C7 -0.042 0.349 -0.368
C8 1.130 -0.303 -0.252
C9 2.107 -0.367 -1.317
C10 3.277 -1.015 -1.211
C11 4.298 -1.139 -2.273
C12 4.220 -2.288 -3.253
C13 3.975 -0.878 -3.713
C14 -1.000 -0.126 1.916
C15 -2.006 0.029 2.848
H16 -5.812 1.653 4.161
H17 -4.926 2.715 3.047
H18 -5.776 1.280 2.424
H19 -4.103 1.998 1.038
H20 -2.308 1.707 -0.599
H21 -0.253 0.845 -1.311
H22 1.384 -0.810 0.672
H23 1.862 0.150 -2.238
H24 3.507 -1.512 -0.272
H25 5.303 -0.884 -1.963
H26 5.140 -2.772 -3.543
H27 3.360 -2.936 -3.170
H28 2.961 -0.611 -3.966
H29 4.732 -0.405 -4.318
H30 -0.139 -0.726 2.177
H31 -1.944 -0.435 3.822

Bonds of each atom but hydrogen, with their lengths:
C1: O2 1.413, H16 1.085, H17 1.091, H18 1.091
O2: C1 1.413, C3 1.359
C3: O2 1.359, C4 1.390, C15 1.400
C4: C3 1.390, C5 1.394, H19 1.079
C5: C4 1.394, C6 1.392, H20 1.084
C6: C5 1.392, C7 1.461, C14 1.404
C7: C6 1.461, C8 1.346, H21 1.086
C8: C7 1.346, C9 1.447, H22 1.084
C9: C8 1.447, C10 1.342, H23 1.084
C10: C9 1.342, C11 1.478, H24 1.087
C11: C10 1.478, C12 1.512, C13 1.499, H25 1.082
C12: C11 1.512, C13 1.503, H26 1.079, H27 1.080
C13: C11 1.499, C12 1.503, H28 1.079, H29 1.078
C14: C6 1.404, C15 1.380, H30 1.081
C15: C3 1.400, C14 1.380, H31 1.081

Double bonds: C7=C8, C9=C10
Aromatic bonds: C3:C4, C3:C15, C4:C5, C5:C6, C6:C14, C14:C15

C7=C8 E: C6 and C9 on opposite sides
C9=C10 E: C8 and C11 on opposite sides

SMILES: COc1ccc(/C=C/C=C/C2CC2)cc1

Positions:
C1 -2.044 -1.599 -0.745
Si2 -0.784 -0.243 -0.888
C3 0.459 -0.598 -2.229
C4 -1.573 1.428 -1.100
C5 0.162 -0.197 0.794
O6 -0.854 -0.030 1.776
C7 0.841 -1.495 0.959
N8 1.386 -2.514 1.036
C9 1.200 0.933 0.829
C10 2.114 0.882 2.025
F11 1.379 0.938 3.182
F12 2.930 1.964 2.026
H13 -2.639 -1.672 -1.656
H14 -2.716 -1.408 0.091
H15 -1.561 -2.563 -0.579
H16 0.991 -1.530 -2.035
H17 1.196 0.200 -2.331
H18 -0.048 -0.697 -3.190
H19 -0.831 2.221 -1.206
H20 -2.210 1.664 -0.248
H21 -2.193 1.437 -1.998
H22 -0.437 0.113 2.632
H23 0.673 1.887 0.839
H24 1.830 0.892 -0.060
H25 2.730 -0.015 2.077

Bonds of each atom but hydrogen, with their lengths:
C1: Si2 1.857, H13 1.091, H14 1.089, H15 1.091
Si2: C1 1.857, C3 1.863, C4 1.860, C5 1.930
C3: Si2 1.863, H16 1.091, H17 1.091, H18 1.091
C4: Si2 1.860, H19 1.091, H20 1.090, H21 1.091
C5: Si2 1.930, O6 1.423, C7 1.474, C9 1.535
O6: C5 1.423, H22 0.963
C7: C5 1.474, N8 1.158
N8: C7 1.158
C9: C5 1.535, C10 1.506, H23 1.090, H24 1.090
C10: C9 1.506, F11 1.372, F12 1.355, H25 1.089
F11: C10 1.372
F12: C10 1.355

Triple bond: C7#N8

SMILES: C[Si](C)(C)[C@@](O)(C#N)CC(F)F

Positions:
C1 1.131 -3.184 0.803
C2 2.522 -2.575 0.811
C3 2.636 -1.274 0.089
N4 1.611 -0.752 -0.454
O5 1.981 0.472 -1.061
C6 0.953 1.147 -1.678
O7 1.245 2.189 -2.195
C8 -0.422 0.583 -1.608
Si9 -1.384 1.268 -0.121
C10 -3.060 0.449 -0.145
C11 -1.538 3.112 -0.330
C12 -0.492 0.877 1.468
H13 0.793 -3.374 -0.213
H14 1.130 -4.124 1.352
H15 0.410 -2.514 1.269
H16 3.246 -3.265 0.370
H17 2.864 -2.413 1.837
H18 3.599 -0.771 0.033
H19 -0.943 0.924 -2.502
H20 -0.421 -0.501 -1.562
H21 -3.677 0.807 0.681
H22 -3.590 0.661 -1.074
H23 -2.971 -0.634 -0.049
H24 -2.107 3.550 0.491
H25 -2.044 3.361 -1.263
H26 -0.555 3.583 -0.357
H27 0.514 1.300 1.471
H28 -1.033 1.294 2.319
H29 -0.399 -0.199 1.616

Bonds of each atom but hydrogen, with their lengths:
C1: C2 1.518, H13 1.087, H14 1.089, H15 1.089
C2: C1 1.518, C3 1.492, H16 1.093, H17 1.094
C3: C2 1.492, N4 1.272, H18 1.088
N4: C3 1.272, O5 1.415
O5: N4 1.415, C6 1.376
C6: O5 1.376, O7 1.199, C8 1.488
O7: C6 1.199
C8: C6 1.488, Si9 1.899, H19 1.089, H20 1.085
Si9: C8 1.899, C10 1.866, C11 1.862, C12 1.864
C10: Si9 1.866, H21 1.091, H22 1.090, H23 1.091
C11: Si9 1.862, H24 1.091, H25 1.090, H26 1.090
C12: Si9 1.864, H27 1.091, H28 1.091, H29 1.090

Double bonds: C3=N4, C6=O7

C3=N4 E: C2 and O5 on opposite sides

SMILES: CC/C=N/OC(=O)C[Si](C)(C)C